# Effects of one substituent, computed (gas phase, 298.15 K, machine-learned potential, ±2 kJ/mol)

## Addition of methanol to the carbonyl group with CO

substituent	molecule	product	reaction enthalpy (kJ/mol)
4-nitrophenyl	O=C(CC1CCC1)c1ccc([N+](=O)[O-])cc1	COC(O)(CC1CCC1)c1ccc([N+](=O)[O-])cc1	-38
2-furyl	O=C(CC1CCC1)c1ccco1	COC(O)(CC1CCC1)c1ccco1	-26
4-methoxyphenyl	COc1ccc(C(=O)CC2CCC2)cc1	COc1ccc(C(O)(CC2CCC2)OC)cc1	-28
4-methylphenyl	Cc1ccc(C(=O)CC2CCC2)cc1	COC(O)(CC1CCC1)c1ccc(C)cc1	-29
4-chlorophenyl	O=C(CC1CCC1)c1ccc(Cl)cc1	COC(O)(CC1CCC1)c1ccc(Cl)cc1	-33
H	O=CCC1CCC1	COC(O)CC1CCC1	-50
methoxymethyl	COCC(=O)CC1CCC1	COCC(O)(CC1CCC1)OC	-40
4-pyridyl	O=C(CC1CCC1)c1ccncc1	COC(O)(CC1CCC1)c1ccncc1	-37

## Bond dissociation enthalpy

substituent	molecule	product	bond dissociation enthalpy (kJ/mol)
methylthio	COC(C)(C)CSC	COC(C)(C)[CH]SC + [H]	385
trifluoromethyl	COC(C)(C)CC(F)(F)F	COC(C)(C)[CH]C(F)(F)F + [H]	422
methoxy	COCC(C)(C)OC	CO[CH]C(C)(C)OC + [H]	399
chloro	COC(C)(C)CCl	COC(C)(C)[CH]Cl + [H]	410
H	COC(C)(C)C	[CH2]C(C)(C)OC + [H]	427
methylsulfonyl	COC(C)(C)CS(C)(=O)=O	COC(C)(C)[CH]S(C)(=O)=O + [H]	421
cyano	COC(C)(C)CC#N	COC(C)(C)[CH]C#N + [H]	393
ethynyl	C#CCC(C)(C)OC	C#C[CH]C(C)(C)OC + [H]	374
carboxy	COC(C)(C)CC(=O)O	COC(C)(C)[CH]C(=O)O + [H]	402
aminomethyl	COC(C)(C)CCN	COC(C)(C)[CH]CN + [H]	416
acetoxy	COC(C)(C)COC(C)=O	COC(C)(C)[CH]OC(C)=O + [H]	412
acetyl	COC(C)(C)CC(C)=O	COC(C)(C)[CH]C(C)=O + [H]	389
dimethylamino	COC(C)(C)CN(C)C	COC(C)(C)[CH]N(C)C + [H]	378
vinyl	C=CCC(C)(C)OC	C=C[CH]C(C)(C)OC + [H]	362
mercapto	COC(C)(C)CS	COC(C)(C)[CH]S + [H]	385
carbamoyl	COC(C)(C)CC(N)=O	COC(C)(C)[CH]C(N)=O + [H]	401
hydroxymethyl	COC(C)(C)CCO	COC(C)(C)[CH]CO + [H]	418
bromo	COC(C)(C)CBr	COC(C)(C)[CH]Br + [H]	412
ethyl	CCCC(C)(C)OC	CC[CH]C(C)(C)OC + [H]	412
tert-butyl	COC(C)(C)CC(C)(C)C	COC(C)(C)[CH]C(C)(C)C + [H]	406

## Deprotonation enthalpy

substituent	molecule	product	deprotonation enthalpy (kJ/mol)
methoxycarbonyl	COC(=O)CS(=O)(=O)NCCl	COC(=O)[CH-]S(=O)(=O)NCCl	1417
acetyl	CC(=O)CS(=O)(=O)NCCl	CC(=O)[CH-]S(=O)(=O)NCCl	1408
ethyl	CCCS(=O)(=O)NCCl	CC[CH-]S(=O)(=O)NCCl	1524
methoxy	COCS(=O)(=O)NCCl	CO[CH-]S(=O)(=O)NCCl	1516
bromo	O=S(=O)(CBr)NCCl	O=S(=O)([CH-]Br)NCCl	1471
tert-butyl	CC(C)(C)CS(=O)(=O)NCCl	CC(C)(C)[CH-]S(=O)(=O)NCCl	1513
carbamoyl	NC(=O)CS(=O)(=O)NCCl	NC(=O)[CH-]S(=O)(=O)NCCl	1426
ethynyl	C#CCS(=O)(=O)NCCl	C#C[CH-]S(=O)(=O)NCCl	1449
methylsulfonyl	CS(=O)(=O)CS(=O)(=O)NCCl	CS(=O)(=O)[CH-]S(=O)(=O)NCCl	1396
phenyl	O=S(=O)(Cc1ccccc1)NCCl	O=S(=O)([CH-]c1ccccc1)NCCl	1464
chloro	O=S(=O)(CCl)NCCl	O=S(=O)([CH-]Cl)NCCl	1482
dimethylamino	CN(C)CS(=O)(=O)NCCl	CN(C)[CH-]S(=O)(=O)NCCl	1514
benzyl	O=S(=O)(CCc1ccccc1)NCCl	O=S(=O)([CH-]Cc1ccccc1)NCCl	1509
hydroxymethyl	O=S(=O)(CCO)NCCl	O=S(=O)([CH-]CO)NCCl	1486
methylthio	CSCS(=O)(=O)NCCl	CS[CH-]S(=O)(=O)NCCl	1472
cyclopropyl	O=S(=O)(CC1CC1)NCCl	O=S(=O)([CH-]C1CC1)NCCl	1514
mercapto	O=S(=O)(CS)NCCl	O=S(=O)([CH-]S)NCCl	1474
acetoxy	CC(=O)OCS(=O)(=O)NCCl	CC(=O)O[CH-]S(=O)(=O)NCCl	1491
vinyl	C=CCS(=O)(=O)NCCl	C=C[CH-]S(=O)(=O)NCCl	1468
acetamido	CC(=O)NCS(=O)(=O)NCCl	CC(=O)N[CH-]S(=O)(=O)NCCl	1460